Calculated tautomers (isolated molecules, 298.15 K, ±1.5 kJ/mol)

| tautomer A | tautomer B | ΔH (A to B) (kJ/mol) | ΔG (A to B) (kJ/mol) |
| --- | --- | --- | --- |
| CC(=O)C1=NNCC1 | CC(O)=C1CCN=N1 | 47 | 48 |
| CC(=O)C1=NNCC1 | C=C(O)C1CCN=N1 | 75 | 78 |
| CC(=O)C1=NNCC1 | C=C(O)C1=NNCC1 | 37 | 42 |
| CC(=O)C1=NNCC1 | CC(=O)C1CCN=N1 | 26 | 25 |